# Conformers (calculated, gas phase, atoms numbered as in the SMILES, hydrogens last, from a machine-learned potential, ±0.1 kcal/mol)

## COC(=O)/C(O)=C\C(=O)CN

conformer: shape, energy above the lowest (kcal/mol)
1: C1-O2-C3-O4 -1°; O2-C3-C5-O6 -179°; C3-C5-O6-H15 0°; C5-C7-C8-O9 -104°; C7-C8-C10-N11 -176°; hydrogen bond O6-H···O4 2.04 Å, 0.00
2: C1-O2-C3-O4 -6°; O2-C3-C5-O6 160°; C3-C5-O6-H15 7°; C5-C7-C8-O9 -41°; C7-C8-C10-N11 175°; hydrogen bond O6-H···O4 2.02 Å, 0.38
3: C1-O2-C3-O4 1°; O2-C3-C5-O6 2°; C3-C5-O6-H15 1°; C5-C7-C8-O9 -110°; C7-C8-C10-N11 -164°, 1.17
4: C1-O2-C3-O4 -7°; O2-C3-C5-O6 157°; C3-C5-O6-H15 7°; C5-C7-C8-O9 -34°; C7-C8-C10-N11 -31°; hydrogen bond O6-H···O4 2.03 Å, 2.27
5: C1-O2-C3-O4 -6°; O2-C3-C5-O6 162°; C3-C5-O6-H15 6°; C5-C7-C8-O9 -46°; C7-C8-C10-N11 -60°; hydrogen bond O6-H···O4 2.03 Å, 2.36

## C=C[C@H]1CC[C@H](S(=O)(=O)CB(O)O)C[C@@H]1NCc1nn[nH]n1

1: C1-C2-C3-C4 123°; C5-C6-S7-O8 174°; C6-S7-C10-B11 -78°; S7-C10-B11-O12 -32°; C10-B11-O12-H34 5°; C2 on C3 equatorial; S7 on C6 equatorial; N16 on C15 equatorial; hydrogen bond O12-H···O8 1.89 Å, 0.00
2: C1-C2-C3-C4 -105°; C5-C6-S7-O8 -70°; C6-S7-C10-B11 -58°; S7-C10-B11-O12 -52°; C10-B11-O12-H34 8°; C2 on C3 equatorial; S7 on C6 equatorial; N16 on C15 equatorial; hydrogen bond O12-H···O9 2.07 Å; hydrogen bond O13-H···N19 2.22 Å, 0.14
3: C1-C2-C3-C4 118°; C5-C6-S7-O8 -51°; C6-S7-C10-B11 -169°; S7-C10-B11-O12 -149°; C10-B11-O12-H34 -177°; C2 on C3 equatorial; S7 on C6 equatorial; N16 on C15 equatorial; hydrogen bond O13-H···O8 1.96 Å, 1.65
4: C1-C2-C3-C4 124°; C5-C6-S7-O8 57°; C6-S7-C10-B11 169°; S7-C10-B11-O12 149°; C10-B11-O12-H34 178°; C2 on C3 equatorial; S7 on C6 equatorial; N16 on C15 equatorial; hydrogen bond O13-H···O9 1.95 Å, 1.84
5: C1-C2-C3-C4 92°; C5-C6-S7-O8 64°; C6-S7-C10-B11 -63°; S7-C10-B11-O12 145°; C10-B11-O12-H34 177°; C2 on C3 equatorial; S7 on C6 equatorial; N16 on C15 equatorial; hydrogen bond O13-H···O8 1.95 Å, 4.05

## C=C[C@H]1CC[C@@H](S(=O)(=O)CB(O)O)C[C@H]1NCc1nn[nH]n1

1: C1-C2-C3-C4 112°; C5-C6-S7-O8 54°; C6-S7-C10-B11 46°; S7-C10-B11-O12 -126°; C10-B11-O12-H34 163°; C2 on C3 axial; S7 on C6 equatorial; N16 on C15 equatorial; hydrogen bond O12-H···N19 2.13 Å; hydrogen bond O13-H···O9 2.19 Å, 0.00
2: C1-C2-C3-C4 108°; C5-C6-S7-O8 68°; C6-S7-C10-B11 63°; S7-C10-B11-O12 37°; C10-B11-O12-H34 -3°; C2 on C3 axial; S7 on C6 equatorial; N16 on C15 equatorial; hydrogen bond O12-H···O9 1.97 Å, 0.11
3: C1-C2-C3-C4 108°; C5-C6-S7-O8 63°; C6-S7-C10-B11 -78°; S7-C10-B11-O12 -34°; C10-B11-O12-H34 7°; C2 on C3 axial; S7 on C6 equatorial; N16 on C15 equatorial; hydrogen bond O12-H···O8 1.91 Å, 2.46
4: C1-C2-C3-C4 -133°; C5-C6-S7-O8 64°; C6-S7-C10-B11 -78°; S7-C10-B11-O12 145°; C10-B11-O12-H34 178°; C2 on C3 axial; S7 on C6 equatorial; N16 on C15 equatorial; hydrogen bond O13-H···O8 1.92 Å, 3.84
5: C1-C2-C3-C4 106°; C5-C6-S7-O8 76°; C6-S7-C10-B11 -161°; S7-C10-B11-O12 110°; C10-B11-O12-H34 -178°; C2 on C3 axial; S7 on C6 equatorial; N16 on C15 equatorial, 10.53